**Calculated hydrolysis of the C(=O)-N bond with O by substituent (isolated molecules, 298.15 K, machine-learned potential, ±0.9 kcal/mol)**

| substituent | molecule | product | reaction enthalpy (kcal/mol) |
| --- | --- | --- | --- |
| fluoro | O=C(NC(F)[N+](=O)[O-])c1ccccc1 | NC(F)[N+](=O)[O-] + O=C(O)c1ccccc1 | -1.1 |
| nitro | O=C(NC([N+](=O)[O-])[N+](=O)[O-])c1ccccc1 | NC([N+](=O)[O-])[N+](=O)[O-] + O=C(O)c1ccccc1 | -0.2 |
| chloro | O=C(NC(Cl)[N+](=O)[O-])c1ccccc1 | NC(Cl)[N+](=O)[O-] + O=C(O)c1ccccc1 | -0.1 |
| bromo | O=C(NC(Br)[N+](=O)[O-])c1ccccc1 | NC(Br)[N+](=O)[O-] + O=C(O)c1ccccc1 | 0.1 |
| hydroxy | O=C(NC(O)[N+](=O)[O-])c1ccccc1 | NC(O)[N+](=O)[O-] + O=C(O)c1ccccc1 | 0.3 |
| acetoxy | CC(=O)OC(NC(=O)c1ccccc1)[N+](=O)[O-] | CC(=O)OC(N)[N+](=O)[O-] + O=C(O)c1ccccc1 | 0.5 |
| methoxy | COC(NC(=O)c1ccccc1)[N+](=O)[O-] | COC(N)[N+](=O)[O-] + O=C(O)c1ccccc1 | 0.6 |
| trifluoromethyl | O=C(NC([N+](=O)[O-])C(F)(F)F)c1ccccc1 | NC([N+](=O)[O-])C(F)(F)F + O=C(O)c1ccccc1 | 0.8 |
| mercapto | O=C(NC(S)[N+](=O)[O-])c1ccccc1 | NC(S)[N+](=O)[O-] + O=C(O)c1ccccc1 | 0.9 |
| dimethylamino | CN(C)C(NC(=O)c1ccccc1)[N+](=O)[O-] | CN(C)C(N)[N+](=O)[O-] + O=C(O)c1ccccc1 | 1.1 |
| amino | NC(NC(=O)c1ccccc1)[N+](=O)[O-] | NC(N)[N+](=O)[O-] + O=C(O)c1ccccc1 | 1.1 |
| cyano | N#CC(NC(=O)c1ccccc1)[N+](=O)[O-] | N#CC(N)[N+](=O)[O-] + O=C(O)c1ccccc1 | 1.1 |
| methoxycarbonyl | COC(=O)C(NC(=O)c1ccccc1)[N+](=O)[O-] | COC(=O)C(N)[N+](=O)[O-] + O=C(O)c1ccccc1 | 1.3 |
| methylthio | CSC(NC(=O)c1ccccc1)[N+](=O)[O-] | CSC(N)[N+](=O)[O-] + O=C(O)c1ccccc1 | 1.3 |
| methyl | CC(NC(=O)c1ccccc1)[N+](=O)[O-] | CC(N)[N+](=O)[O-] + O=C(O)c1ccccc1 | 1.3 |
| ethyl | CCC(NC(=O)c1ccccc1)[N+](=O)[O-] | CCC(N)[N+](=O)[O-] + O=C(O)c1ccccc1 | 1.5 |
| ethynyl | C#CC(NC(=O)c1ccccc1)[N+](=O)[O-] | C#CC(N)[N+](=O)[O-] + O=C(O)c1ccccc1 | 1.7 |
| tert-butyl | CC(C)(C)C(NC(=O)c1ccccc1)[N+](=O)[O-] | CC(C)(C)C(N)[N+](=O)[O-] + O=C(O)c1ccccc1 | 1.7 |
| carboxy | O=C(NC(C(=O)O)[N+](=O)[O-])c1ccccc1 | NC(C(=O)O)[N+](=O)[O-] + O=C(O)c1ccccc1 | 1.7 |
| methylsulfonyl | CS(=O)(=O)C(NC(=O)c1ccccc1)[N+](=O)[O-] | CS(=O)(=O)C(N)[N+](=O)[O-] + O=C(O)c1ccccc1 | 1.8 |
| isopropyl | CC(C)C(NC(=O)c1ccccc1)[N+](=O)[O-] | CC(C)C(N)[N+](=O)[O-] + O=C(O)c1ccccc1 | 1.8 |
| cyclopropyl | O=C(NC(C1CC1)[N+](=O)[O-])c1ccccc1 | NC(C1CC1)[N+](=O)[O-] + O=C(O)c1ccccc1 | 1.9 |
| vinyl | C=CC(NC(=O)c1ccccc1)[N+](=O)[O-] | C=CC(N)[N+](=O)[O-] + O=C(O)c1ccccc1 | 2.1 |
| acetyl | CC(=O)C(NC(=O)c1ccccc1)[N+](=O)[O-] | CC(=O)C(N)[N+](=O)[O-] + O=C(O)c1ccccc1 | 2.5 |
| hydroxymethyl | O=C(NC(CO)[N+](=O)[O-])c1ccccc1 | NC(CO)[N+](=O)[O-] + O=C(O)c1ccccc1 | 2.5 |
| aminomethyl | NCC(NC(=O)c1ccccc1)[N+](=O)[O-] | NCC(N)[N+](=O)[O-] + O=C(O)c1ccccc1 | 2.8 |
| H | O=C(NC[N+](=O)[O-])c1ccccc1 | NC[N+](=O)[O-] + O=C(O)c1ccccc1 | 3.1 |
| formyl | O=CC(NC(=O)c1ccccc1)[N+](=O)[O-] | NC(C=O)[N+](=O)[O-] + O=C(O)c1ccccc1 | 3.6 |